## Reaction enthalpies from bond strengths (calculated, gas phase, 298.15 K, bond dissociation enthalpies in kJ/mol, machine-learned potential, ±2 kJ/mol)

CN(CCN)C(=O)CC#N + Cl → N#CCC(=O)Cl + CNCCN
Broken: C-N in CN(CCN)C(=O)CC#N 390.3, Cl-H in Cl 431.1
Formed: C-Cl in N#CCC(=O)Cl 347.7, N-H in CNCCN 390.8
ΔH = 821.4 - 738.5 = 82.9 kJ/mol